## Proton affinities of C=CC1CCC(O)CC1, calculated (isolated molecules, 298.15 K, ±0.02 eV)

{"ion_formed": "C=CC1CCC([OH2+])CC1", "atom": "O", "proton_affinity_ev": 8.351}